Heats of reaction, computed (gas phase, 298.15 K, from a machine-learned potential, ±2 kJ/mol):

reaction,ΔH (kJ/mol)
N#Cc1cscc1Cl + water (O) ⇌ NC(=O)c1cscc1Cl,-81
N#Cc1cscc1Cl + chlorine (ClCl) ⇌ N#Cc1c(Cl)csc1Cl + hydrogen chloride (Cl),-99
N#Cc1cscc1Cl + chlorine (ClCl) ⇌ N#Cc1csc(Cl)c1Cl + hydrogen chloride (Cl),-99
N#Cc1cscc1Cl + nitric acid (O[N+](=O)[O-]) ⇌ N#Cc1csc([N+](=O)[O-])c1Cl + water (O),-84
C#CCC=NN + methane (C) ⇌ acetylene (C#C) + CCC=NN,25
C#CCC=NN + methane (C) ⇌ ethylacetylene (C#CCC) + C=NN,23
C#CCC=NN + chlorine (ClCl) ⇌ C#CC(Cl)C=NN + hydrogen chloride (Cl),-108
C#CCC=NN + hydrogen ([H][H]) ⇌ C#CCCNN,-69
COC=NCC(F)F + chlorine (ClCl) ⇌ COC=NC(Cl)C(F)F + hydrogen chloride (Cl),-117
COC=NCC(F)F + methane (C) ⇌ CC(F)F + CN=COC,12
COC=NCC(F)F + chlorine (ClCl) ⇌ COC=NCC(F)(F)Cl + hydrogen chloride (Cl),-123
COC=NCC(F)F + hydrogen ([H][H]) ⇌ COCNCC(F)F,-57
C#CCC(=O)CS + hydrogen ([H][H]) ⇌ C=CCC(=O)CS,-172
C#CCC(=O)CS + methane (C) ⇌ ethylacetylene (C#CCC) + O=CCS,34
C#CCC(=O)CS + water (O) ⇌ C#CCC(O)(O)CS,-41
C#CCC(=O)CS + chlorine (ClCl) ⇌ C#CC(Cl)C(=O)CS + hydrogen chloride (Cl),-96
NC1CCSC(F)C1N + hydrogen peroxide (OO) ⇌ NC1CCS(=O)C(F)C1N + water (O),-201
NC1CCSC(F)C1N + chlorine (ClCl) ⇌ NC1C(F)SCCC1(N)Cl + hydrogen chloride (Cl),-149
NC1CCSC(F)C1N + chlorine (ClCl) ⇌ NC1CCSC(F)C1(N)Cl + hydrogen chloride (Cl),-138
CS(=O)C1CC1=O + methylamine (CN) ⇌ CN=C1CC1S(C)=O + water (O),-28
CS(=O)C1CC1=O + hydroxylamine (NO) ⇌ CS(=O)C1CC1=NO + water (O),-52
CS(=O)C1CC1=O + hydrogen ([H][H]) ⇌ CS(=O)C1CC1O,-137
CS(=O)C1CC1=O + chlorine (ClCl) ⇌ CS(=O)C1(Cl)CC1=O + hydrogen chloride (Cl),-107